**Electron affinities of radicals, computed (isolated molecules, 298.15 K, from a machine-learned potential, ±0.5 kcal/mol)**

{"radical": "CC(=O)CC[CH]C#N", "anion": "CC(=O)CC[CH-]C#N", "electron_affinity_kcal_per_mol": 37.2}
{"radical": "CC(=O)[CH]CCC1CC1", "anion": "CC(=O)[CH-]CCC1CC1", "electron_affinity_kcal_per_mol": 40.0}
{"radical": "CC(=O)[CH]CCCc1ccccc1", "anion": "CC(=O)[CH-]CCCc1ccccc1", "electron_affinity_kcal_per_mol": 41.2}
{"radical": "CC(=O)CC[CH]C(N)=O", "anion": "CC(=O)CC[CH-]C(N)=O", "electron_affinity_kcal_per_mol": 41.5}
{"radical": "CC(=O)[CH]CCN", "anion": "CC(=O)[CH-]CCN", "electron_affinity_kcal_per_mol": 41.7}
{"radical": "[CH2]C(=O)CCCCc1ccccc1", "anion": "[CH2-]C(=O)CCCCc1ccccc1", "electron_affinity_kcal_per_mol": 44.0}
{"radical": "[CH2]C(=O)CCCC1CC1", "anion": "[CH2-]C(=O)CCCC1CC1", "electron_affinity_kcal_per_mol": 44.0}
{"radical": "CC(=O)CCC[CH]C(=O)O", "anion": "CC(=O)CCC[CH-]C(=O)O", "electron_affinity_kcal_per_mol": 45.2}
{"radical": "[CH2]C(=O)CCCN", "anion": "[CH2-]C(=O)CCCN", "electron_affinity_kcal_per_mol": 47.1}
{"radical": "CC(=O)[CH]CCCCl", "anion": "CC(=O)[CH-]CCCCl", "electron_affinity_kcal_per_mol": 47.6}
{"radical": "[CH2]C(=O)CCCCl", "anion": "[CH2-]C(=O)CCCCl", "electron_affinity_kcal_per_mol": 48.2}
{"radical": "CC(=O)[CH]CCCl", "anion": "CC(=O)[CH-]CCCl", "electron_affinity_kcal_per_mol": 48.4}
{"radical": "[CH2]C(=O)CCCBr", "anion": "[CH2-]C(=O)CCCBr", "electron_affinity_kcal_per_mol": 48.7}
{"radical": "[CH2]C(=O)CCC=O", "anion": "[CH2-]C(=O)CCC=O", "electron_affinity_kcal_per_mol": 48.8}
{"radical": "[CH2]C(=O)CCCCCl", "anion": "[CH2-]C(=O)CCCCCl", "electron_affinity_kcal_per_mol": 49.1}
{"radical": "CC(=O)[CH]CCBr", "anion": "CC(=O)[CH-]CCBr", "electron_affinity_kcal_per_mol": 49.7}
{"radical": "CC(=O)[CH]CC=O", "anion": "CC(=O)[CH-]CC=O", "electron_affinity_kcal_per_mol": 50.4}
{"radical": "CC(=O)[CH]CCC#N", "anion": "CC(=O)[CH-]CCC#N", "electron_affinity_kcal_per_mol": 50.7}
{"radical": "[CH2]C(=O)CCBr", "anion": "[CH2-]C(=O)CCBr", "electron_affinity_kcal_per_mol": 50.9}
{"radical": "CC(=O)[CH]CCCO", "anion": "CC(=O)[CH-]CCCO", "electron_affinity_kcal_per_mol": 51.1}
{"radical": "[CH2]C(=O)CCCC#N", "anion": "[CH2-]C(=O)CCCC#N", "electron_affinity_kcal_per_mol": 51.6}
{"radical": "CC(=O)C[CH]C=O", "anion": "CC(=O)C[CH-]C=O", "electron_affinity_kcal_per_mol": 51.7}
{"radical": "[CH2]C(=O)CCCCO", "anion": "[CH2-]C(=O)CCCCO", "electron_affinity_kcal_per_mol": 53.7}
{"radical": "CC(=O)[CH]CCC(N)=O", "anion": "CC(=O)[CH-]CCC(N)=O", "electron_affinity_kcal_per_mol": 56.5}
{"radical": "[CH2]C(=O)CCCC(N)=O", "anion": "[CH2-]C(=O)CCCC(N)=O", "electron_affinity_kcal_per_mol": 58.8}
{"radical": "[CH2]C(=O)CCCCC(=O)O", "anion": "[CH2-]C(=O)CCCCC(=O)O", "electron_affinity_kcal_per_mol": 66.8}
{"radical": "CC(=O)CCCC([NH])=O", "anion": "CC(=O)CCCC([NH-])=O", "electron_affinity_kcal_per_mol": 72.2}
{"radical": "CC(=O)CCCCC([O])=O", "anion": "CC(=O)CCCCC(=O)[O-]", "electron_affinity_kcal_per_mol": 83.5}